Bonds broken and formed, calculated (isolated molecules, 298.15 K, bond dissociation enthalpies in kcal/mol, ±0.6 kcal/mol)

CCC(NC(=O)c1ccccc1)C1CC1 + ammonia, N -> carbamoylbenzene, NC(=O)c1ccccc1 + CCC(N)C1CC1: ΔH 5.4 kcal/mol
  broken: C-N in CCC(NC(=O)c1ccccc1)C1CC1 96.6, N-H in ammonia, N 107.2
  formed: C-N in carbamoylbenzene, NC(=O)c1ccccc1 97.9, N-H in CCC(N)C1CC1 100.5

CSC1CC(=O)N(c2ccccc2)C1 + hydrogen chloride, Cl -> chlorobenzene, Clc1ccccc1 + CSC1CNC(=O)C1: ΔH 7.1 kcal/mol
  broken: C-N in CSC1CC(=O)N(c2ccccc2)C1 108.4, Cl-H in hydrogen chloride, Cl 103.0
  formed: C-Cl in chlorobenzene, Clc1ccccc1 96.9, N-H in CSC1CNC(=O)C1 107.4

C=Cc1cccc(C(C)C)c1 + chloromethane, CCl -> methane, C + C=Cc1ccc(Cl)c(C(C)C)c1: ΔH -5.0 kcal/mol
  broken: H-C in C=Cc1cccc(C(C)C)c1 112.3, C-Cl in chloromethane, CCl 83.6
  formed: H-C in methane, C 104.7, C-Cl in C=Cc1ccc(Cl)c(C(C)C)c1 96.2

CC(=O)C=COc1ccccc1 + ammonia, N -> aniline, Nc1ccccc1 + CC(=O)C=CO: ΔH -11.6 kcal/mol
  broken: C-O in CC(=O)C=COc1ccccc1 79.6, N-H in ammonia, N 107.2
  formed: C-N in aniline, Nc1ccccc1 103.9, O-H in CC(=O)C=CO 94.5